## Calculated proton affinities (isolated molecules, 298.15 K, ±0.6 kcal/mol)

### NC(=O)CNC(=O)C(C=O)CC=O

ion formed: atom | proton affinity (kcal/mol)
- NC(=O)CNC(=[OH+])C(C=O)CC=O: O | 222.4
- NC(=[OH+])CNC(=O)C(C=O)CC=O: O | 221.6

### CC(=O)CNc1cccc(C2CC2)c1

- CC(=O)C[NH2+]c1cccc(C2CC2)c1: N | 222.6

### NCC1CCC(C=O)C1

- [NH3+]CC1CCC(C=O)C1: N | 232.3

### CCc1nc(C(=O)OC)cc(C(F)(F)F)n1

- CCc1nc(C(F)(F)F)cc(C(=O)OC)[nH+]1: N | 215.2
- CCc1nc(C(=O)OC)cc(C(F)(F)F)[nH+]1: N | 209.5
- CCc1nc(C(=[OH+])OC)cc(C(F)(F)F)n1: O | 201.0

### NC(=O)c1ccc(C=O)o1

- NC(=[OH+])c1ccc(C=O)o1: O | 205.2
- NC(=O)c1ccc(C=[OH+])o1: O | 198.5

### CC(C)(C)CCc1cccc(C(N)=O)c1

- CC(C)(C)CCc1cccc(C(N)=[OH+])c1: O | 216.0

### COc1cccc(C=CCF)c1

- C[OH+]c1cccc(C=CCF)c1: O | 188.3

### COC(=O)CC=NCC(=O)O

- COC(=O)CC=[NH+]CC(=O)O: N | 225.7
- COC(=O)CC=NCC(O)=[OH+]: O | 212.3